Reaction enthalpies from bond strengths, calculated (gas phase, 298.15 K, bond dissociation enthalpies in kJ/mol, from a machine-learned potential, ±2 kJ/mol)

O=[N+]([O-])N1CCN(O)CC1 + chloromethane (CCl) -> CON1CCN([N+](=O)[O-])CC1 + hydrogen chloride (Cl)
Broken: O-H in O=[N+]([O-])N1CCN(O)CC1 317.8, C-Cl in chloromethane (CCl) 349.7
Formed: O-C in CON1CCN([N+](=O)[O-])CC1 231.5, H-Cl in hydrogen chloride (Cl) 431.1
ΔH = 667.5 - 662.6 = 4.9 kJ/mol